Conformers of Nc1ccc2cccc(-c3ccccc3)c2c1, computed (gas phase, atoms numbered as in the SMILES, hydrogens last, machine-learned potential, ±0.4 kJ/mol):

| conformer | shape | energy above the lowest (kJ/mol) |
| --- | --- | --- |
| 1 | H18-N1-C2-C3 31°; C8-C9-C10-C11 121° | 0.00 |
| 2 | H18-N1-C2-C3 31°; C8-C9-C10-C11 55° | 0.64 |